Calculated bonds broken and formed (isolated molecules, 298.15 K, bond dissociation enthalpies in kcal/mol, ±0.5 kcal/mol)

NCc1ncncn1 + chlorine, ClCl -> hydrogen chloride, Cl + NC(Cl)c1ncncn1
Broken: H-C in NCc1ncncn1 74.5, Cl-Cl in chlorine, ClCl 57.8
Formed: H-Cl in hydrogen chloride, Cl 103.0, C-Cl in NC(Cl)c1ncncn1 62.3
ΔH = 132.3 - 165.3 = -33.0 kcal/mol